# Electron affinities of radicals, calculated (gas phase, 298.15 K, from a machine-learned potential, ±0.02 eV)

| radical | anion | electron affinity (eV) |
| --- | --- | --- |
| CC(C[CH]C#N)N(C)C | CC(C[CH-]C#N)N(C)C | 1.409 |